Computed proton affinities of CSc1cscc1S (isolated molecules, 298.15 K, ±0.02 eV)

ion formed      atom  proton affinity (eV)
C[SH+]c1cscc1S  S     8.699